Computed isomers (isolated molecules, 298.15 K)

C5H5N3S (±0.4 kcal/mol)

isomer: relative enthalpy (kcal/mol)
C#Cc1nn(C)nc1S: 54.4
c1nnc2c(n1)SCC2: 17.3
CSc1cc(C#N)n[nH]1: 14.6
N#Cc1csc(CN)n1: 3.8
[N-]=[N+]=NCc1cccs1: 39.6
CSc1nc(C#N)c[nH]1: 0.0
CC#CNC(=S)NC#N: 46.7
CCc1nsnc1C#N: 2.0
c1nnnc2c1SCC2: 34.8
C#CNC(=S)NCC#N: 43.9
N#Cc1nc(CN)cs1: 6.4
C#Cc1cc(NN)ns1: 55.7

C11H20N2O2Si (±0.7 kcal/mol)

C[Si](C)(C)[C@@]1([N+](=O)[O-])CCCCC[C@H]1C#N: 98.2
C[Si](C)(CNc1cocn1)[C@@H]1C[C@H]1CCO: 78.2
CCOCc1ccc(N(O)[Si](C)(C)C)cn1: 72.4
CC(=O)Nc1[nH]c(C)c(O[Si](C)(C)C)c1C: 0.0
COc1cc(CN)ccc1NO[Si](C)(C)C: 59.1

C12H17NO4 (±0.3 kcal/mol)

COc1ccc(C[C@@H](O)[C@H](O)NC(C)=O)cc1: 0.5
COc1ccc(C[C@@H](O)[C@@H](O)NC(C)=O)cc1: 0.0

C3H9NOSi (±0.3 kcal/mol)

N[C@@H](O)/C=C/[SiH3]: 43.2
C/N=C(\[SiH3])CO: 49.2
COC(=N)C[SiH3]: 35.5
CC(=O)C[SiH2]N: 0.0
[SiH3]N1CCCO1: 65.5
NC[C@@H]1O[C@@H]1[SiH3]: 61.7

C6H11BrO (±0.4 kcal/mol)

CC[C@@H](Br)C[C@H]1CO1: 21.5
CC(C)[C@@H](C=O)CBr: 1.7
C=CC[C@@H](Br)COC: 23.1
CC[C@@H](CBr)CC=O: 0.0
C=C(C)[C@@H](Br)COC: 20.4
OCC[C@@H](Br)C1CC1: 17.8
CC(C)C[C@@H](Br)C=O: 0.6
C=C(C)C[C@@H](Br)CO: 9.0

C9H11Cl2N (±0.5 kcal/mol)

N[C@@H](CCl)Cc1ccc(Cl)cc1: 4.1
Nc1ccc([C@@H](Cl)CCCl)cc1: 0.0

C6H9F3O3 (±0.2 kcal/mol)

OCC[C@@H](O)/C=C\OC(F)(F)F: 0.2
OCC[C@@H](O)/C=C/OC(F)(F)F: 0.0

C11H17FNO2P (±0.3 kcal/mol)

CP(C)[C@@H](O)c1cc(F)ccc1C[C@H](N)O: 0.0
CP(C)[C@@H](O)c1cc(F)ccc1C[C@@H](N)O: 1.5